Proton affinities, calculated (gas phase, 298.15 K, from a machine-learned potential, ±0.02 eV)

**COC(O)CC(C)=O**

ion formed,atom,proton affinity (eV)
COC(O)CC(C)=[OH+],O,8.963
C[OH+]C(O)CC(C)=O,O,8.933

**CC(=O)NCC(C)(C)CO**

ion formed,atom,proton affinity (eV)
CC(=[OH+])NCC(C)(C)CO,O,9.660

**N#CCNC(=O)OCC#N**

ion formed,atom,proton affinity (eV)
N#CCNC(=[OH+])OCC#N,O,8.128
N#CCNC(=O)OCC#[NH+],N,8.103
N#CCOC(=O)NCC#[NH+],N,8.041
N#CCNC(=O)[OH+]CC#N,O,7.020

**Clc1ccnc(C2CC2)c1**

ion formed,atom,proton affinity (eV)
Clc1cc[nH+]c(C2CC2)c1,N,9.718

**CC(C)c1cccc(S(=O)(=O)NCC2CC2)c1**

ion formed,atom,proton affinity (eV)
CC(C)c1cccc(S(=O)(=[OH+])NCC2CC2)c1,O,8.800

**NCc1cnc(S)nc1**

ion formed,atom,proton affinity (eV)
NCc1cnc(S)[nH+]c1,N,9.523
[NH3+]Cc1cnc(S)nc1,N,9.180
NCc1cnc([SH2+])nc1,S,8.147

**NC(=O)O**

ion formed,atom,proton affinity (eV)
NC(O)=[OH+],O,8.435

**COC(=O)C1CC(F)C(=O)O1**

ion formed,atom,proton affinity (eV)
COC(=O)C1CC(F)C(=[OH+])O1,O,8.440
COC(=[OH+])C1CC(F)C(=O)O1,O,8.350
COC(=O)C1CC(F)C(=O)[OH+]1,O,7.878
C[OH+]C(=O)C1CC(F)C(=O)O1,O,7.636

**COC(=O)N1CCC(CO)CC1=O**

ion formed,atom,proton affinity (eV)
COC(=O)N1CCC(CO)CC1=[OH+],O,9.875
COC(=[OH+])N1CCC(CO)CC1=O,O,9.753

**O=[N+]([O-])OCCS**

ion formed,atom,proton affinity (eV)
O=[N+]([O-])OCC[SH2+],S,7.913